# Dissociation curves, computed (gas phase, molecules kept rigid in the shapes that they have in contact, zero with the same shapes far apart, machine-learned potential, ±0.1 kcal/mol)

## [Br-] (bromide) and C#C (acetylene), Br···H

{"distance_angstrom": 2.08, "energy_kcal_per_mol": -6.1}
{"distance_angstrom": 2.28, "energy_kcal_per_mol": -8.6}
{"distance_angstrom": 2.48, "energy_kcal_per_mol": -9.2}
{"distance_angstrom": 2.68, "energy_kcal_per_mol": -8.9}
{"distance_angstrom": 2.88, "energy_kcal_per_mol": -8.1}
{"distance_angstrom": 3.18, "energy_kcal_per_mol": -6.9}
{"distance_angstrom": 3.48, "energy_kcal_per_mol": -5.7}
{"distance_angstrom": 3.98, "energy_kcal_per_mol": -4.1}
{"distance_angstrom": 4.48, "energy_kcal_per_mol": -3.0}
{"distance_angstrom": 5.48, "energy_kcal_per_mol": -1.7}
{"distance_angstrom": 6.48, "energy_kcal_per_mol": -1.0}
{"distance_angstrom": 8.48, "energy_kcal_per_mol": -0.5}

## C=C[C@@H](O)Br and CBr (bromomethane), H···Br

{"distance_angstrom": 2.10, "energy_kcal_per_mol": -2.7}
{"distance_angstrom": 2.30, "energy_kcal_per_mol": -5.4}
{"distance_angstrom": 2.50, "energy_kcal_per_mol": -6.0}
{"distance_angstrom": 2.70, "energy_kcal_per_mol": -5.7}
{"distance_angstrom": 2.90, "energy_kcal_per_mol": -5.0}
{"distance_angstrom": 3.20, "energy_kcal_per_mol": -3.9}
{"distance_angstrom": 3.50, "energy_kcal_per_mol": -2.9}
{"distance_angstrom": 4.00, "energy_kcal_per_mol": -1.7}
{"distance_angstrom": 4.50, "energy_kcal_per_mol": -1.1}
{"distance_angstrom": 5.50, "energy_kcal_per_mol": -0.5}
{"distance_angstrom": 6.50, "energy_kcal_per_mol": -0.2}
{"distance_angstrom": 8.50, "energy_kcal_per_mol": -0.1}

## CCCF and CN(C)C (trimethylamine), C···C

{"distance_angstrom": 3.23, "energy_kcal_per_mol": -1.7}
{"distance_angstrom": 3.43, "energy_kcal_per_mol": -3.2}
{"distance_angstrom": 3.63, "energy_kcal_per_mol": -3.5}
{"distance_angstrom": 3.83, "energy_kcal_per_mol": -3.4}
{"distance_angstrom": 4.03, "energy_kcal_per_mol": -2.9}
{"distance_angstrom": 4.33, "energy_kcal_per_mol": -2.3}
{"distance_angstrom": 4.63, "energy_kcal_per_mol": -1.7}
{"distance_angstrom": 5.13, "energy_kcal_per_mol": -1.0}
{"distance_angstrom": 5.63, "energy_kcal_per_mol": -0.6}
{"distance_angstrom": 6.63, "energy_kcal_per_mol": -0.2}
{"distance_angstrom": 7.63, "energy_kcal_per_mol": -0.1}
{"distance_angstrom": 9.63, "energy_kcal_per_mol": 0.0}